Isomers, calculated (gas phase, 298.15 K)

C8H11NO3 (±0.2 kcal/mol):

isomer	ΔH relative to the lowest isomer listed (kcal/mol)
C#CC/N=C(\CCC(=O)O)OC	0.0
C#CC/N=C(/CCC(=O)O)OC	3.9

C15H19N3O (±0.3 kcal/mol):

isomer	ΔH relative to the lowest isomer listed (kcal/mol)
CCO[C@H]1CC[C@@H](Nc2ccc3ncccc3n2)C1	0.0
CCO[C@H]1CC[C@H](Nc2ccc3ncccc3n2)C1	2.7

C3H9O2PS2 (±0.18 kcal/mol):

isomer	ΔH relative to the lowest isomer listed (kcal/mol)
C[S@@](=O)C[P@H][S@](C)=O	0.0
C[S@](=O)C[P@H][S@](C)=O	1.2
C[S@](=O)C[P@@H][S@](C)=O	1.3
C[S@@](=O)C[P@@H][S@](C)=O	1.8

C7H9NO2 (±0.2 kcal/mol):

isomer	ΔH relative to the lowest isomer listed (kcal/mol)
C/C=C/C=C/C=C/[N+](=O)[O-]	0.0
C/C=C/C=C\C=C\[N+](=O)[O-]	1.4
C/C=C/C=C/C=C\[N+](=O)[O-]	2.0
C/C=C/C=C\C=C/[N+](=O)[O-]	4.2

C12H14O2 (±0.2 kcal/mol):

isomer	ΔH relative to the lowest isomer listed (kcal/mol)
CC(=O)C/C=C\[C@H](O)c1ccccc1	0.0
CC(=O)C/C=C/[C@H](O)c1ccccc1	0.8

C5H8BN3O5S (±0.7 kcal/mol):

isomer	ΔH relative to the lowest isomer listed (kcal/mol)
NS(=O)(=O)CC(=O)c1nc[nH]c1B(O)O	0.0
NC(=O)c1nc([C@H](O)OCB(O)O)ns1	6.1